# Conformers (computed, isolated molecules, atoms numbered as in the SMILES, hydrogens last, ±0.1 kcal/mol)

## NCCC(=O)c1ccc([N+](=O)[O-])cc1

conformer  shape                                                                                         relative energy (kcal/mol)
1          H15-N1-C2-C3 -75°; N1-C2-C3-C4 67°; C2-C3-C4-O5 4°; C3-C4-C6-C7 0°; C8-C9-N10-O11 0°          0.00
2          H15-N1-C2-C3 61°; N1-C2-C3-C4 -66°; C2-C3-C4-O5 -3°; C3-C4-C6-C7 -1°; C8-C9-N10-O11 -1°       0.97
3          H15-N1-C2-C3 -172°; N1-C2-C3-C4 176°; C2-C3-C4-O5 -1°; C3-C4-C6-C7 -180°; C8-C9-N10-O11 179°  1.50
4          H15-N1-C2-C3 -76°; N1-C2-C3-C4 66°; C2-C3-C4-O5 71°; C3-C4-C6-C7 22°; C8-C9-N10-O11 -179°     1.77
5          H15-N1-C2-C3 59°; N1-C2-C3-C4 -180°; C2-C3-C4-O5 0°; C3-C4-C6-C7 179°; C8-C9-N10-O11 179°     2.21

## C=C([C@@H]1CO1)N(C)C

conformer  shape                               relative energy (kcal/mol)
1          C1-C2-C3-C4 72°; C1-C2-N6-C7 -135°  0.00
2          C1-C2-C3-C4 -33°; C1-C2-N6-C7 4°    0.31
3          C1-C2-C3-C4 -53°; C1-C2-N6-C7 -6°   1.44
4          C1-C2-C3-C4 88°; C1-C2-N6-C7 146°   1.57

## CN[C@@H]1OCC[C@H]1CCCc1ccccc1

conformer  shape                                                                                           relative energy (kcal/mol)
1          C1-N2-C3-O4 -58°; C6-C7-C8-C9 -178°; C7-C8-C9-C10 -179°; C8-C9-C10-C11 64°; C9-C10-C11-C12 72°  0.00
2          C1-N2-C3-O4 -60°; C6-C7-C8-C9 -64°; C7-C8-C9-C10 -79°; C8-C9-C10-C11 65°; C9-C10-C11-C12 -114°  0.19
3          C1-N2-C3-O4 -62°; C6-C7-C8-C9 -61°; C7-C8-C9-C10 -61°; C8-C9-C10-C11 -177°; C9-C10-C11-C12 90°  0.42
4          C1-N2-C3-O4 52°; C6-C7-C8-C9 -63°; C7-C8-C9-C10 -76°; C8-C9-C10-C11 68°; C9-C10-C11-C12 62°     0.54
5          C1-N2-C3-O4 53°; C6-C7-C8-C9 -65°; C7-C8-C9-C10 -178°; C8-C9-C10-C11 -62°; C9-C10-C11-C12 102°  0.62

## CC(C)[C@@H]1CCS[C@@H]2OC[C@@H](C(F)(F)F)CC[C@@H]2C1

conformer  shape                                   relative energy (kcal/mol)
1          C1-C2-C4-C5 67°; C10-C11-C12-F13 -172°  0.00
2          C1-C2-C4-C5 -166°; C10-C11-C12-F13 69°  0.04
3          C1-C2-C4-C5 59°; C10-C11-C12-F13 69°    0.22
4          C1-C2-C4-C5 75°; C10-C11-C12-F13 -171°  1.16
5          C1-C2-C4-C5 -61°; C10-C11-C12-F13 68°   1.31